# Electron affinities of radicals, computed (gas phase, 298.15 K, ±0.02 eV)

radical: anion, electron affinity (eV)
[CH2]C(=O)Nc1nnns1: [CH2-]C(=O)Nc1nnns1, 2.819
CC(=O)[N]c1nnns1: CC(=O)[N-]c1nnns1, 4.029
C=C[N]NC1CC1: C=C[N-]NC1CC1, 0.988
C=CN[N]C1CC1: C=CN[N-]C1CC1, 0.549
[NH]c1cnc(O)cn1: [NH-]c1cnc(O)cn1, 1.992
Nc1cnc([O])cn1: Nc1cnc([O-])cn1, 2.381